**Reaction enthalpies from bond strengths (computed, isolated molecules, 298.15 K, bond dissociation enthalpies in kJ/mol, from a machine-learned potential, ±2 kJ/mol)**

N#CCNC(=O)C(N)[N+](=O)[O-] + water (O) → N#CCNO + NC(C=O)[N+](=O)[O-]
Broken: N-C in N#CCNC(=O)C(N)[N+](=O)[O-] 421.2, O-H in water (O) 496.4
Formed: N-O in N#CCNO 267.2, C-H in NC(C=O)[N+](=O)[O-] 381.2
ΔH = 917.6 - 648.4 = 269.2 kJ/mol